Molecules in contact (calculated, gas phase, best geometry found, against the relaxed molecules far apart, machine-learned potential, ±0.1 kcal/mol):

pair: binding energy (kcal/mol) | closest contact
O=[N+]([O-])/C=C/O with Oc1ccccc1: 8.0 | O···H 2.15 Å
CS[C@@H]1C=CC1 with c1cc[nH]c1: 6.0 | S···H 2.51 Å
CCC(=O)Br with CC: 2.3 | H···H 2.40 Å
C[C@@H](Br)B(O)O with C1CO1: 5.6 | H···O 1.94 Å
N/N=C/C1CC1 with CN: 5.0 | N···H 2.31 Å
O with c1ccsc1: 3.2 | H···C 2.51 Å